Calculated conformers (isolated molecules, atoms numbered as in the SMILES, hydrogens last, machine-learned potential, ±0.1 kcal/mol)

**BrCCOc1ccccc1**

{"conformer": "1", "shape": "Br1-C2-C3-O4 179°; C2-C3-O4-C5 179°; C3-O4-C5-C6 -180°", "energy_above_the_lowest_kcal_per_mol": 0.00}
{"conformer": "2", "shape": "Br1-C2-C3-O4 -180°; C2-C3-O4-C5 80°; C3-O4-C5-C6 0°", "energy_above_the_lowest_kcal_per_mol": 0.54}
{"conformer": "3", "shape": "Br1-C2-C3-O4 -69°; C2-C3-O4-C5 177°; C3-O4-C5-C6 -177°", "energy_above_the_lowest_kcal_per_mol": 0.66}
{"conformer": "4", "shape": "Br1-C2-C3-O4 63°; C2-C3-O4-C5 74°; C3-O4-C5-C6 7°", "energy_above_the_lowest_kcal_per_mol": 1.71}

**C#C[C@@H](Br)CB(O)O**

{"conformer": "1", "shape": "C2-C3-C5-B6 -60°; C3-C5-B6-O7 -150°; C5-B6-O7-H13 -177°; C5-B6-O8-H14 -2°", "energy_above_the_lowest_kcal_per_mol": 0.00}
{"conformer": "2", "shape": "C2-C3-C5-B6 -55°; C3-C5-B6-O7 151°; C5-B6-O7-H13 177°; C5-B6-O8-H14 -1°", "energy_above_the_lowest_kcal_per_mol": 0.32}
{"conformer": "3", "shape": "C2-C3-C5-B6 175°; C3-C5-B6-O7 -43°; C5-B6-O7-H13 180°; C5-B6-O8-H14 -5°", "energy_above_the_lowest_kcal_per_mol": 1.26}
{"conformer": "4", "shape": "C2-C3-C5-B6 65°; C3-C5-B6-O7 -145°; C5-B6-O7-H13 -177°; C5-B6-O8-H14 -180°", "energy_above_the_lowest_kcal_per_mol": 3.93}

**C#C[C@@H](Br)CC(F)(F)F**

{"conformer": "1", "shape": "C2-C3-C5-C6 71°; C3-C5-C6-F7 173°", "energy_above_the_lowest_kcal_per_mol": 0.00}
{"conformer": "2", "shape": "C2-C3-C5-C6 166°; C3-C5-C6-F7 71°", "energy_above_the_lowest_kcal_per_mol": 0.59}
{"conformer": "3", "shape": "C2-C3-C5-C6 -53°; C3-C5-C6-F7 65°", "energy_above_the_lowest_kcal_per_mol": 2.48}

**C#C[C@@H](Br)CCCO**

{"conformer": "1", "shape": "C2-C3-C5-C6 -180°; C3-C5-C6-C7 -63°; C5-C6-C7-O8 66°; C6-C7-O8-H17 56°", "energy_above_the_lowest_kcal_per_mol": 0.00}
{"conformer": "2", "shape": "C2-C3-C5-C6 56°; C3-C5-C6-C7 65°; C5-C6-C7-O8 -65°; C6-C7-O8-H17 -57°", "energy_above_the_lowest_kcal_per_mol": 0.08}
{"conformer": "3", "shape": "C2-C3-C5-C6 58°; C3-C5-C6-C7 54°; C5-C6-C7-O8 52°; C6-C7-O8-H17 177°", "energy_above_the_lowest_kcal_per_mol": 0.19}
{"conformer": "4", "shape": "C2-C3-C5-C6 -58°; C3-C5-C6-C7 175°; C5-C6-C7-O8 -61°; C6-C7-O8-H17 -66°", "energy_above_the_lowest_kcal_per_mol": 0.31}
{"conformer": "5", "shape": "C2-C3-C5-C6 175°; C3-C5-C6-C7 -175°; C5-C6-C7-O8 61°; C6-C7-O8-H17 70°", "energy_above_the_lowest_kcal_per_mol": 0.63}